**Calculated isomers (gas phase, 298.15 K, ±0.3 kcal/mol)**

C4H10BrNO

| isomer | ΔH relative to the lowest isomer listed (kcal/mol) |
| --- | --- |
| CN(C)COCBr | 16.8 |
| NC[C@H](CO)CBr | 0.0 |

C10H11F3

| isomer | ΔH relative to the lowest isomer listed (kcal/mol) |
| --- | --- |
| CC#C[C@H]1CCC=C[C@H]1C(F)(F)F | 1.0 |
| CC#C[C@H]1CCC=C[C@@H]1C(F)(F)F | 0.0 |